Isomers, computed (gas phase, 298.15 K)

C6H5F2NO (±0.8 kJ/mol):

isomer               enthalpy above the lowest of these (kJ/mol)
N#C/C=C/C(=O)CC(F)F  0
N#C/C=C\C(=O)CC(F)F  6

C4H9BrN2O (±1.5 kJ/mol):

isomer               enthalpy above the lowest of these (kJ/mol)
CCNC(=O)[C@@H](N)Br  0
C[C@@H](N)C(=O)NCBr  5
CC(C)NC(=O)NBr       63
N[C@@H]1CN(Br)CCO1   171

C12H17O2P (±1 kJ/mol):

isomer                           enthalpy above the lowest of these (kJ/mol)
COc1ccc(/C=C/[C@@H](O)P(C)C)cc1  0
COc1ccc(/C=C\[C@@H](O)P(C)C)cc1  7

C5H7ClN2 (±0.8 kJ/mol):

isomer                    enthalpy above the lowest of these (kJ/mol)
N#C[C@@H]1CC[C@@H](Cl)N1  0
N#C[C@@H]1CC[C@H](Cl)N1   2

C16H22N2O2S (±1.3 kJ/mol):

isomer                                                       enthalpy above the lowest of these (kJ/mol)
CC(=O)N[C@@]1([C@@H](O)c2ccccc2)CN[C@@H]2C[C@H](C)S[C@@H]21  0
CC(=O)N[C@@]1([C@@H](O)c2ccccc2)CN[C@@H]2C[C@H](C)S[C@H]21   28
CC(=O)N[C@@]1([C@@H](O)c2ccccc2)CN[C@@H]2C[C@@H](C)S[C@H]21  30
CC(=O)N[C@@]1([C@@H](O)c2ccccc2)CN[C@H]2C[C@H](C)S[C@@H]21   42

C7H11ClO2 (±0.8 kJ/mol):

isomer                      enthalpy above the lowest of these (kJ/mol)
COC(=O)[C@@H]1CCC[C@H]1Cl   0
COC(=O)[C@@H]1CCC[C@@H]1Cl  1

C5H9NO4 (±0.8 kJ/mol):

isomer                             enthalpy above the lowest of these (kJ/mol)
O=[N+]([O-])[C@@H]1CCC[C@H](O)O1   0
O=[N+]([O-])[C@@H]1CCC[C@@H](O)O1  0

C5H6O5 (±1.9 kJ/mol):

isomer                       enthalpy above the lowest of these (kJ/mol)
O=C(O)[C@@H]1C[C@H](O)OC1=O  0
O=CCC(=O)OCC(=O)O            66
O=C(CO)CC(=O)C(=O)O          99
O=C(O)C(C(=O)O)[C@@H]1CO1    118